Calculated positions (Å) and forces (meV/Å, ±9), distorted molecules. Atoms in the order of the SMILES, hydrogens last

CSC(O)(O)Cc1ccc(N)cc1:

Energy above the relaxed shape: 6043 meV

Positions:
C1 -0.988 3.926 1.418
S2 0.739 3.439 1.086
C3 0.621 1.618 0.873
O4 1.887 1.263 0.871
O5 -0.056 1.050 2.156
C6 -0.327 1.371 -0.308
C7 -0.282 -0.209 -0.449
C8 -0.902 -1.151 0.130
C9 -0.640 -2.525 -0.032
C10 0.057 -2.909 -0.929
N11 0.375 -4.308 -1.158
C12 0.837 -1.970 -1.861
C13 0.742 -0.648 -1.587
H14 -1.398 3.348 2.105
H15 -1.014 4.928 1.763
H16 -1.595 3.921 0.251
H17 1.937 0.276 0.471
H18 0.561 1.315 2.845
H19 -1.277 1.565 -0.167
H20 0.211 1.824 -1.223
H21 -1.490 -0.811 0.916
H22 -1.395 -3.138 0.595
H23 0.645 -4.545 -2.183
H24 -0.517 -5.078 -0.973
H25 1.464 -2.339 -2.540
H26 1.253 -0.036 -2.041

Forces:
C1 776 1566 -6983
S2 -60 655 545
C3 -4008 2189 3115
O4 1941 -4370 -2323
O5 628 620 -2370
C6 6493 -4483 -1098
C7 5723 4224 -6972
C8 -1425 -1715 2684
C9 -9435 2922 9290
C10 8755 -5035 -11114
N11 -2581 -3067 -1634
C12 -3566 525 4985
C13 -7120 -6120 6695
H14 -2044 -2955 2744
H15 285 988 103
H16 1416 -95 3760
H17 -119 3063 1321
H18 37 34 -26
H19 -4429 2014 894
H20 -1402 -549 1407
H21 -1527 3 1422
H22 1894 389 -1090
H23 -620 954 2358
H24 3125 3243 -426
H25 2287 -1569 -2634
H26 4977 6568 -4652

CC(=O)C/C=C/C=N/c1ccc(C#N)cc1:

Energy above the relaxed shape: 3031 meV

Positions:
C1 1.828 1.794 -5.330
C2 1.890 1.364 -3.981
O3 2.654 1.858 -3.122
C4 0.955 0.329 -3.631
C5 0.933 0.012 -2.147
C6 -0.283 -0.047 -1.460
C7 -0.160 -0.190 -0.015
N8 -1.378 -0.315 0.652
C9 -1.309 -0.592 1.999
C10 -2.225 -1.473 2.672
C11 -2.138 -1.732 3.927
C12 -1.246 -1.036 4.828
C13 -1.146 -1.201 6.118
N14 -1.155 -1.381 7.335
C15 -0.346 -0.021 4.221
C16 -0.396 0.089 2.828
H17 2.686 2.546 -5.598
H18 1.911 1.056 -6.160
H19 1.016 2.333 -5.539
H20 -0.016 0.521 -4.023
H21 1.295 -0.635 -4.141
H22 1.848 -0.063 -1.646
H23 -1.239 0.107 -1.973
H24 0.712 -0.417 0.416
H25 -2.887 -1.983 1.921
H26 -2.849 -2.422 4.372
H27 0.402 0.403 4.742
H28 0.338 0.918 2.409

Forces:
C1 5439 927 -3744
C2 2464 1240 3258
O3 -1300 -833 -1819
C4 226 -3623 1404
C5 -3986 666 -614
C6 3261 600 -340
C7 -8670 -425 -821
N8 3554 -71 -2125
C9 500 738 2061
C10 198 998 -7525
C11 79 -560 6221
C12 1233 2621 -7359
C13 -403 -2086 11392
N14 237 900 -5741
C15 -4075 -4382 -2026
C16 1717 2369 -239
H17 -1312 -1369 844
H18 -216 -106 1039
H19 -3635 1948 -527
H20 -865 210 -248
H21 -305 1125 223
H22 1110 -156 638
H23 393 -152 546
H24 3374 -579 1721
H25 320 330 1322
H26 238 -36 73
H27 2100 1629 1935
H28 -1673 -1917 453

CO[C@@](O)(Cc1ccc(C)cc1)[C@H]1CO1:

Energy above the relaxed shape: 8448 meV

Positions:
C1 0.115 -0.649 -3.192
O2 -0.167 -0.992 -1.830
C3 0.981 -0.992 -0.943
O4 1.566 0.375 -1.069
C5 0.440 -1.387 0.425
C6 -0.462 -0.346 1.067
C7 0.273 0.458 1.961
C8 -0.527 1.735 2.613
C9 -1.949 1.857 2.118
C10 -2.671 3.083 2.634
C11 -2.486 1.005 1.241
C12 -1.742 -0.104 0.795
C13 1.964 -2.032 -1.324
C14 3.338 -1.685 -2.036
O15 3.151 -2.174 -0.659
H16 -0.927 -0.569 -3.775
H17 0.675 0.264 -3.230
H18 0.728 -1.393 -3.737
H19 1.172 0.737 -0.612
H20 -0.239 -2.399 0.449
H21 1.323 -1.344 1.276
H22 1.228 0.552 2.106
H23 -0.148 2.376 3.140
H24 -3.479 2.609 3.172
H25 -2.066 3.667 3.337
H26 -3.170 3.707 1.910
H27 -3.524 0.972 0.984
H28 -2.149 -0.675 -0.110
H29 1.546 -2.961 -1.698
H30 3.681 -2.434 -2.570
H31 3.578 -0.758 -2.204

Forces:
C1 -1762 -583 -1186
O2 765 -536 175
C3 -872 1353 -1356
O4 18988 -21060 -21656
C5 -557 -672 2978
C6 4310 591 1381
C7 -9096 5299 1511
C8 -5392 -11479 -10007
C9 4697 2972 2810
C10 -403 -1095 636
C11 130 -2952 -711
C12 -3154 -121 -3123
C13 2088 227 -3291
C14 -5401 -3036 4751
O15 1124 893 597
H16 2336 -48 1536
H17 -72 680 -94
H18 -387 -36 492
H19 -19674 19019 22985
H20 2368 2074 -529
H21 -1731 -1223 -2723
H22 5423 -484 738
H23 4214 6712 5742
H24 -539 403 701
H25 -203 -117 -353
H26 308 192 -504
H27 -427 663 -272
H28 243 520 1668
H29 -392 20 298
H30 1726 -3139 -2841
H31 1341 4961 -351

FC[C@@H]1C[C@@H]1/C=C\Cc1ccccc1:

Energy above the relaxed shape: 527 meV

Positions:
F1 -1.405 -0.814 2.347
C2 -1.650 -2.106 1.885
C3 -2.055 -2.071 0.453
C4 -1.764 -3.256 -0.421
C5 -1.014 -1.970 -0.645
C6 0.426 -1.905 -0.322
C7 1.283 -0.965 -0.731
C8 0.955 0.242 -1.557
C9 1.016 1.520 -0.748
C10 1.711 2.631 -1.221
C11 1.750 3.812 -0.486
C12 1.092 3.893 0.735
C13 0.397 2.788 1.216
C14 0.361 1.609 0.481
H15 -0.739 -2.683 2.034
H16 -2.601 -2.604 2.635
H17 -2.982 -1.547 0.262
H18 -2.509 -3.557 -1.141
H19 -1.202 -4.069 0.020
H20 -1.333 -1.387 -1.496
H21 0.814 -2.701 0.304
H22 2.314 -1.043 -0.404
H23 1.658 0.321 -2.388
H24 -0.040 0.145 -1.995
H25 2.226 2.572 -2.171
H26 2.297 4.664 -0.866
H27 1.123 4.809 1.309
H28 -0.115 2.840 2.166
H29 -0.172 0.751 0.870

Forces:
F1 -121 -302 -38
C2 -2460 -1023 1957
C3 -200 -70 135
C4 4 4 25
C5 61 -17 6
C6 1 -14 1
C7 19 28 -9
C8 -21 -12 -10
C9 33 27 -19
C10 -14 -34 2
C11 11 11 -4
C12 -9 3 7
C13 4 10 -3
C14 -13 -2 15
H15 -138 -67 148
H16 2852 1431 -2238
H17 12 2 0
H18 2 4 9
H19 -12 25 -5
H20 -12 17 6
H21 2 -12 2
H22 -5 -2 0
H23 -1 -3 7
H24 9 4 2
H25 4 -2 -2
H26 -3 1 3
H27 -1 1 3
H28 0 -1 -2
H29 -4 -5 2